Calculated bonds broken and formed (gas phase, 298.15 K, bond dissociation enthalpies in kcal/mol, ±0.5 kcal/mol):

C=CC(C)=S + [H][H] -> C=C + CC=S: ΔH 0.0 kcal/mol
  broken: C-C in C=CC(C)=S 98.0, H-H in [H][H] 104.1
  formed: C-H in C=C 110.5, C-H in CC=S 91.6

C#CCc1ccno1 + ClCl -> C#CCc1oncc1Cl + Cl: ΔH -23.5 kcal/mol
  broken: C-H in C#CCc1ccno1 122.1, Cl-Cl in ClCl 57.8
  formed: C-Cl in C#CCc1oncc1Cl 100.4, H-Cl in Cl 103.0